**Calculated conformers of C/N=C(/COC(C)=O)P(C)C (gas phase, atoms numbered as in the SMILES, hydrogens last, ±0.1 kcal/mol)**

conformer: shape, energy above the lowest (kcal/mol)
- 1: N2-C3-C4-O5 1°; C3-C4-O5-C6 74°; C4-O5-C6-C7 -170°; N2-C3-P9-C10 -178°, 0.00
- 2: N2-C3-C4-O5 -110°; C3-C4-O5-C6 -174°; C4-O5-C6-C7 -178°; N2-C3-P9-C10 -177°, 0.47
- 3: N2-C3-C4-O5 -1°; C3-C4-O5-C6 -75°; C4-O5-C6-C7 170°; N2-C3-P9-C10 -75°, 0.56
- 4: N2-C3-C4-O5 -118°; C3-C4-O5-C6 -160°; C4-O5-C6-C7 179°; N2-C3-P9-C10 -176°, 0.68
- 5: N2-C3-C4-O5 120°; C3-C4-O5-C6 -89°; C4-O5-C6-C7 178°; N2-C3-P9-C10 -87°, 2.06